Conformers (calculated, gas phase, atoms numbered as in the SMILES, hydrogens last, ±0.004 eV)

**C[C@H](CBr)Cc1ccccc1**

conformer: shape, energy above the lowest (eV)
1: C1-C2-C3-Br4 -62°; C1-C2-C5-C6 -175°; C2-C5-C6-C7 -103°, 0.000
2: C1-C2-C3-Br4 172°; C1-C2-C5-C6 63°; C2-C5-C6-C7 -87°, 0.023
3: C1-C2-C3-Br4 170°; C1-C2-C5-C6 -67°; C2-C5-C6-C7 -75°, 0.037
4: C1-C2-C3-Br4 65°; C1-C2-C5-C6 -62°; C2-C5-C6-C7 -71°, 0.053
5: C1-C2-C3-Br4 66°; C1-C2-C5-C6 64°; C2-C5-C6-C7 -88°, 0.073

**C[C@H](CBr)N(C)C**

1: C1-C2-C3-Br4 64°; C1-C2-N5-C6 49°, 0.000
2: C1-C2-C3-Br4 -67°; C1-C2-N5-C6 -59°, 0.021
3: C1-C2-C3-Br4 -51°; C1-C2-N5-C6 -164°, 0.064
4: C1-C2-C3-Br4 139°; C1-C2-N5-C6 -57°, 0.086